# Computed acidities of O=C(Cc1ccc([N+](=O)[O-])cc1)SCO (gas phase, 298.15 K, ±0.6 kcal/mol)

{"ion_formed": "O=C([CH-]c1ccc([N+](=O)[O-])cc1)SCO", "atom": "C", "deprotonation_enthalpy_kcal_per_mol": 323.9}